## Calculated bond dissociation enthalpy by substituent (isolated molecules, 298.15 K, ±2 kJ/mol)

{"substituent": "dimethylphosphino", "molecule": "CC(=O)OC(F)CP(C)C", "product": "CC(=O)O[CH]CP(C)C + [F]", "bond_dissociation_enthalpy_kj_per_mol": 485}
{"substituent": "dimethylamino", "molecule": "CC(=O)OC(F)CN(C)C", "product": "CC(=O)O[CH]CN(C)C + [F]", "bond_dissociation_enthalpy_kj_per_mol": 487}
{"substituent": "hydroxymethyl", "molecule": "CC(=O)OC(F)CCO", "product": "CC(=O)O[CH]CCO + [F]", "bond_dissociation_enthalpy_kj_per_mol": 490}
{"substituent": "H", "molecule": "CC(=O)OC(C)F", "product": "C[CH]OC(C)=O + [F]", "bond_dissociation_enthalpy_kj_per_mol": 491}
{"substituent": "carboxymethyl", "molecule": "CC(=O)OC(F)CCC(=O)O", "product": "CC(=O)O[CH]CCC(=O)O + [F]", "bond_dissociation_enthalpy_kj_per_mol": 492}
{"substituent": "phenyl", "molecule": "CC(=O)OC(F)Cc1ccccc1", "product": "CC(=O)O[CH]Cc1ccccc1 + [F]", "bond_dissociation_enthalpy_kj_per_mol": 492}
{"substituent": "acetamido", "molecule": "CC(=O)NCC(F)OC(C)=O", "product": "CC(=O)NC[CH]OC(C)=O + [F]", "bond_dissociation_enthalpy_kj_per_mol": 494}

{"substituent": "H", "molecule": "CC(=O)OOC(C)=O", "product": "C[C]=O + CC(=O)O[O]", "bond_dissociation_enthalpy_kj_per_mol": 358}
{"substituent": "methyl", "molecule": "CCC(=O)OOC(C)=O", "product": "CCC(=O)O[O] + C[C]=O", "bond_dissociation_enthalpy_kj_per_mol": 358}
{"substituent": "propynyl", "molecule": "CC#CCC(=O)OOC(C)=O", "product": "CC#CCC(=O)O[O] + C[C]=O", "bond_dissociation_enthalpy_kj_per_mol": 358}
{"substituent": "cyclobutyl", "molecule": "CC(=O)OOC(=O)CC1CCC1", "product": "C[C]=O + [O]OC(=O)CC1CCC1", "bond_dissociation_enthalpy_kj_per_mol": 359}
{"substituent": "2-oxopropyl", "molecule": "CC(=O)CCC(=O)OOC(C)=O", "product": "CC(=O)CCC(=O)O[O] + C[C]=O", "bond_dissociation_enthalpy_kj_per_mol": 360}
{"substituent": "2-thienyl", "molecule": "CC(=O)OOC(=O)Cc1cccs1", "product": "C[C]=O + [O]OC(=O)Cc1cccs1", "bond_dissociation_enthalpy_kj_per_mol": 360}
{"substituent": "benzyl", "molecule": "CC(=O)OOC(=O)CCc1ccccc1", "product": "C[C]=O + [O]OC(=O)CCc1ccccc1", "bond_dissociation_enthalpy_kj_per_mol": 361}
{"substituent": "trifluoromethoxy", "molecule": "CC(=O)OOC(=O)COC(F)(F)F", "product": "C[C]=O + [O]OC(=O)COC(F)(F)F", "bond_dissociation_enthalpy_kj_per_mol": 361}
{"substituent": "bromo", "molecule": "CC(=O)OOC(=O)CBr", "product": "C[C]=O + [O]OC(=O)CBr", "bond_dissociation_enthalpy_kj_per_mol": 361}
{"substituent": "4-chlorophenyl", "molecule": "CC(=O)OOC(=O)Cc1ccc(Cl)cc1", "product": "C[C]=O + [O]OC(=O)Cc1ccc(Cl)cc1", "bond_dissociation_enthalpy_kj_per_mol": 362}
{"substituent": "acetyl", "molecule": "CC(=O)CC(=O)OOC(C)=O", "product": "CC(=O)CC(=O)O[O] + C[C]=O", "bond_dissociation_enthalpy_kj_per_mol": 362}
{"substituent": "aminomethyl", "molecule": "CC(=O)OOC(=O)CCN", "product": "C[C]=O + NCCC(=O)O[O]", "bond_dissociation_enthalpy_kj_per_mol": 362}

{"substituent": "carbamoyl", "molecule": "CN(CC(N)=O)C(=O)CCO", "product": "C[N]CC(N)=O + O=[C]CCO", "bond_dissociation_enthalpy_kj_per_mol": 385}
{"substituent": "ethyl", "molecule": "CCCN(C)C(=O)CCO", "product": "CCC[N]C + O=[C]CCO", "bond_dissociation_enthalpy_kj_per_mol": 387}
{"substituent": "cyano", "molecule": "CN(CC#N)C(=O)CCO", "product": "C[N]CC#N + O=[C]CCO", "bond_dissociation_enthalpy_kj_per_mol": 388}
{"substituent": "isopropyl", "molecule": "CC(C)CN(C)C(=O)CCO", "product": "C[N]CC(C)C + O=[C]CCO", "bond_dissociation_enthalpy_kj_per_mol": 389}
{"substituent": "carboxy", "molecule": "CN(CC(=O)O)C(=O)CCO", "product": "C[N]CC(=O)O + O=[C]CCO", "bond_dissociation_enthalpy_kj_per_mol": 389}
{"substituent": "dimethylamino", "molecule": "CN(C)CN(C)C(=O)CCO", "product": "C[N]CN(C)C + O=[C]CCO", "bond_dissociation_enthalpy_kj_per_mol": 389}
{"substituent": "chloromethyl", "molecule": "CN(CCCl)C(=O)CCO", "product": "C[N]CCCl + O=[C]CCO", "bond_dissociation_enthalpy_kj_per_mol": 389}
{"substituent": "methylthio", "molecule": "CSCN(C)C(=O)CCO", "product": "C[N]CSC + O=[C]CCO", "bond_dissociation_enthalpy_kj_per_mol": 391}
{"substituent": "chloro", "molecule": "CN(CCl)C(=O)CCO", "product": "C[N]CCl + O=[C]CCO", "bond_dissociation_enthalpy_kj_per_mol": 393}
{"substituent": "benzyl", "molecule": "CN(CCc1ccccc1)C(=O)CCO", "product": "C[N]CCc1ccccc1 + O=[C]CCO", "bond_dissociation_enthalpy_kj_per_mol": 397}
{"substituent": "methoxycarbonyl", "molecule": "COC(=O)CN(C)C(=O)CCO", "product": "C[N]CC(=O)OC + O=[C]CCO", "bond_dissociation_enthalpy_kj_per_mol": 400}
{"substituent": "nitro", "molecule": "CN(C[N+](=O)[O-])C(=O)CCO", "product": "C[N]C[N+](=O)[O-] + O=[C]CCO", "bond_dissociation_enthalpy_kj_per_mol": 402}